Isomers of C19H29N3O2 (computed, isolated molecules, 298.15 K, machine-learned potential, ±0.3 kcal/mol):

isomer,ΔH relative to the lowest isomer listed (kcal/mol)
N[C@@H]1[C@@H]2OCCCNC[C@H]2C[C@H]1OC[C@@H]1CNc2ccccc2C1,2.7
N[C@@H]1[C@H]2OCCCNC[C@@H]2C[C@@H]1OC[C@@H]1CNc2ccccc2C1,1.2
N[C@@H]1[C@@H]2OCCCNC[C@H]2C[C@@H]1OC[C@H]1CNc2ccccc2C1,0.8
N[C@@H]1[C@@H]2OCCCNC[C@@H]2C[C@@H]1OC[C@H]1CNc2ccccc2C1,0.0